# Geometry, computed (isolated molecules, Å, at the energy minimum)

25
C7H16NP
C -1.5800 -0.9430 0.9427
H -1.6949 -1.5788 1.8224
H -1.4386 -2.6186 -0.3921
H 3.6560 1.1753 0.2676
H -0.0910 0.2722 -2.4263
H -1.9601 -1.3925 -2.4621
H 0.9380 2.0316 1.8768
H 0.1428 3.1266 0.7251
C 1.0439 2.5491 0.9228
C -2.0070 -1.6863 -0.3174
N 0.0532 0.3400 -0.3552
H 1.8846 3.2396 1.0004
H 0.3633 -1.2715 -1.6942
C -0.2811 -0.3847 -1.5784
C -1.7342 -0.8347 -1.5517
C -0.1308 -0.4904 0.8281
H -3.0613 -1.9598 -0.2638
H -2.2108 -0.0625 1.0830
H 0.1574 0.0744 1.7133
H 2.5989 0.1508 1.2531
H -2.3728 0.0512 -1.5364
H 0.5185 -1.3789 0.7795
C 2.7932 0.5088 0.2408
H 3.0475 -0.3397 -0.3945
P 1.3653 1.4218 -0.4834

Structure: CP(C)N1CCCCC1

30
C11H13ClO4S
C 3.7074 -2.3676 0.2783
C -3.4400 2.8471 -0.5344
H 3.0485 -0.9828 1.7815
H 4.4439 -2.8466 0.9063
S -3.4195 1.0857 -0.5837
Cl 4.5180 -4.0796 -1.6463
C -1.2860 0.9563 1.0849
C -2.7634 0.6269 1.0172
H -0.7170 -0.5902 -0.2339
C 2.9221 -1.3276 0.7665
H -2.9584 -0.4426 1.0864
H -3.3218 1.1674 1.7779
C 1.0933 0.3898 0.4686
C 1.8329 -1.1460 -1.3673
H -0.3286 -0.8948 1.4550
C 1.9795 -0.7122 -0.0504
H 1.0598 1.1908 -0.2783
H 2.5008 -2.5178 -2.8874
H -2.4456 3.2118 -0.2933
O -2.4568 0.6716 -1.5646
O -0.9314 2.0663 1.4295
H 1.0763 1.6323 1.9270
O 1.6277 0.8829 1.6809
C 2.6089 -2.1829 -1.8666
H -4.1707 3.1700 0.2011
H -3.7368 3.1608 -1.5326
H 1.1100 -0.6666 -2.0163
O -4.7665 0.6105 -0.6480
C 3.5416 -2.7869 -1.0330
C -0.3282 -0.1261 0.6750

Structure: CS(=O)(=O)CC(=O)C[C@@H](O)c1ccc(Cl)cc1

35
C12H20O2S
H -2.3204 2.7031 -2.5324
C 1.2537 0.0045 1.0908
H -1.5578 2.1460 -4.0290
H -1.4039 -0.8488 1.1839
H 0.6424 -3.6623 -1.0928
H -1.2006 2.0566 2.0731
H 1.3449 1.8229 2.2013
S 1.3949 -1.7817 1.4291
C 0.9857 -2.6363 -1.2319
H 2.7121 -1.5247 -0.5162
H -0.8823 -1.9953 -0.3985
H -2.2179 0.8234 2.7999
H 2.0610 0.4488 3.0380
C -0.2415 -1.7298 -1.2363
H -0.0931 1.1413 4.0875
H 1.0523 -0.0356 -1.6262
H 0.1821 1.4882 0.0624
H -0.2150 -0.4859 3.4409
H -0.8842 3.5572 -3.1652
O -1.9806 0.1373 -2.4450
C 2.0403 -2.3136 -0.1743
H -0.8229 -1.9390 -2.1332
C 1.2168 0.7585 2.4215
C -1.2623 0.2112 0.9655
C 0.0582 0.4106 0.2218
C 0.0668 -0.2290 -1.1898
H 2.6573 -3.1896 0.0216
C -0.1019 0.5650 3.1614
O -0.4721 1.7871 -2.2956
C -1.3742 2.5964 -3.0569
H 1.4741 -2.6013 -2.2102
H 2.1763 0.2675 0.5658
C -1.2726 0.9843 2.2804
H -2.0965 0.5211 0.3325
C -0.9192 0.5418 -2.0438

Structure: COC(=O)[C@@H]1CCCS[C@@H]2CCCC[C@@H]21